**Calculated bonds broken and formed (gas phase, 298.15 K, bond dissociation enthalpies in kcal/mol, ±0.6 kcal/mol)**

CC(=O)Nc1cc(C(C)C)nc([N+](=O)[O-])n1 + Cl (hydrogen chloride) -> CCl (chloromethane) + CCc1cc(NC(C)=O)nc([N+](=O)[O-])n1: ΔH 8.7 kcal/mol
  broken: C-C in CC(=O)Nc1cc(C(C)C)nc([N+](=O)[O-])n1 77.4, Cl-H in Cl (hydrogen chloride) 103.0
  formed: C-Cl in CCl (chloromethane) 83.6, C-H in CCc1cc(NC(C)=O)nc([N+](=O)[O-])n1 88.1